## Calculated bonds broken and formed (gas phase, 298.15 K, bond dissociation enthalpies in kJ/mol, ±2 kJ/mol)

Fc1nc(Cl)c[nH]1 + C (methane) → CF (fluoromethane) + Clc1c[nH]cn1; broken F-C in Fc1nc(Cl)c[nH]1 541, C-H in C (methane) 438; formed F-C in CF (fluoromethane) 461, C-H in Clc1c[nH]cn1 492; ΔH 979 - 953 = 26 kJ/mol

N#Cc1c[nH]c(Br)n1 + Cl (hydrogen chloride) → Clc1c[nH]c(Br)n1 + C#N (hydrogen cyanide); broken C-C in N#Cc1c[nH]c(Br)n1 575, Cl-H in Cl (hydrogen chloride) 431; formed C-Cl in Clc1c[nH]c(Br)n1 418, C-H in C#N (hydrogen cyanide) 528; ΔH 1006 - 946 = 60 kJ/mol